## Conformers, computed (gas phase, atoms numbered as in the SMILES, hydrogens last, machine-learned potential, ±0.004 eV)

### CO[C@]1(S(=O)(=O)c2nc(C(N)=O)no2)CCC[C@H]2CC[C@@]21O

| conformer | shape | energy above the lowest (eV) |
| --- | --- | --- |
| 1 | C1-O2-C3-S4 82°; O2-C3-S4-O5 -75°; C3-S4-C7-N8 84°; N8-C9-C10-N11 1°; C9-C10-N11-H26 3°; O2 on C3 axial; S4 on C3 equatorial; C19 on C18 equatorial; C20 on C21 equatorial; O22 on C21 axial; hydrogen bond O22-H···O6 1.99 Å | 0.000 |
| 2 | C1-O2-C3-S4 83°; O2-C3-S4-O5 151°; C3-S4-C7-N8 83°; N8-C9-C10-N11 175°; C9-C10-N11-H26 2°; O2 on C3 axial; S4 on C3 equatorial; C19 on C18 equatorial; C20 on C21 equatorial; O22 on C21 axial; hydrogen bond O22-H···O5 2.02 Å | 0.016 |
| 3 | C1-O2-C3-S4 80°; O2-C3-S4-O5 -81°; C3-S4-C7-N8 -99°; N8-C9-C10-N11 -176°; C9-C10-N11-H26 -179°; O2 on C3 axial; S4 on C3 equatorial; C19 on C18 equatorial; C20 on C21 equatorial; O22 on C21 axial; hydrogen bond O22-H···O6 1.99 Å | 0.035 |
| 4 | C1-O2-C3-S4 89°; O2-C3-S4-O5 94°; C3-S4-C7-N8 -96°; N8-C9-C10-N11 -1°; C9-C10-N11-H26 -1°; O2 on C3 axial; S4 on C3 equatorial; C19 on C18 equatorial; C20 on C21 equatorial; O22 on C21 axial | 0.142 |
| 5 | C1-O2-C3-S4 80°; O2-C3-S4-O5 136°; C3-S4-C7-N8 70°; N8-C9-C10-N11 172°; C9-C10-N11-H26 178°; O2 on C3 axial; S4 on C3 equatorial; C19 on C18 equatorial; C20 on C21 equatorial; O22 on C21 axial; hydrogen bond O22-H···O5 1.96 Å | 0.171 |

### CO[C@]1(S(=O)(=O)c2nc(C(N)=O)no2)CCC[C@@H]2CC[C@@]21O

| conformer | shape | energy above the lowest (eV) |
| --- | --- | --- |
| 1 | C1-O2-C3-S4 82°; O2-C3-S4-O5 143°; C3-S4-C7-N8 105°; N8-C9-C10-N11 1°; C9-C10-N11-H26 -179°; hydrogen bond O22-H···O5 2.20 Å | 0.000 |
| 2 | C1-O2-C3-S4 78°; O2-C3-S4-O5 144°; C3-S4-C7-N8 -75°; N8-C9-C10-N11 -176°; C9-C10-N11-H26 -3°; hydrogen bond O22-H···O5 2.22 Å | 0.010 |
| 3 | C1-O2-C3-S4 77°; O2-C3-S4-O5 -72°; C3-S4-C7-N8 -72°; N8-C9-C10-N11 -3°; C9-C10-N11-H26 -4° | 0.082 |
| 4 | C1-O2-C3-S4 72°; O2-C3-S4-O5 -109°; C3-S4-C7-N8 -125°; N8-C9-C10-N11 -1°; C9-C10-N11-H26 -180° | 0.136 |
| 5 | C1-O2-C3-S4 80°; O2-C3-S4-O5 -82°; C3-S4-C7-N8 -78°; N8-C9-C10-N11 -175°; C9-C10-N11-H26 -176°; hydrogen bond O22-H···O6 2.23 Å | 0.143 |

### CO[C@]1(S(C)(=O)=O)[C@H](C(=O)Nc2nnno2)NC[C@@H]2N[C@H]21

| conformer | shape | energy above the lowest (eV) |
| --- | --- | --- |
| 1 | C1-O2-C3-S4 -113°; O2-C3-S4-C5 -22°; C3-C8-C9-O10 10°; C8-C9-N11-C12 -178°; C9-N11-C12-N13 -170°; O2 on C3 equatorial; S4 on C3 axial; C9 on C8 axial; N20 on C19 equatorial; N20 on C21 equatorial; hydrogen bond N17-H···O7 2.28 Å | 0.000 |
| 2 | C1-O2-C3-S4 -71°; O2-C3-S4-C5 86°; C3-C8-C9-O10 -135°; C8-C9-N11-C12 176°; C9-N11-C12-N13 171°; hydrogen bond N11-H···O7 1.93 Å | 0.103 |
| 3 | C1-O2-C3-S4 -74°; O2-C3-S4-C5 -46°; C3-C8-C9-O10 85°; C8-C9-N11-C12 173°; C9-N11-C12-N13 -175° | 0.105 |
| 4 | C1-O2-C3-S4 -176°; O2-C3-S4-C5 65°; C3-C8-C9-O10 -132°; C8-C9-N11-C12 179°; C9-N11-C12-N13 -1°; hydrogen bond N11-H···O7 1.82 Å | 0.114 |
| 5 | C1-O2-C3-S4 -72°; O2-C3-S4-C5 86°; C3-C8-C9-O10 -135°; C8-C9-N11-C12 176°; C9-N11-C12-N13 -9°; hydrogen bond N11-H···O7 1.92 Å | 0.157 |

### CO[C@]1(S(C)(=O)=O)[C@H](C(=O)Nc2nnno2)NC[C@@H]2N[C@@H]21

| conformer | shape | energy above the lowest (eV) |
| --- | --- | --- |
| 1 | C1-O2-C3-S4 -74°; O2-C3-S4-C5 -33°; C3-C8-C9-O10 45°; C8-C9-N11-C12 -178°; C9-N11-C12-N13 178°; hydrogen bond N11-H···N17 2.04 Å | 0.000 |
| 2 | C1-O2-C3-S4 -83°; O2-C3-S4-C5 -42°; C3-C8-C9-O10 123°; C8-C9-N11-C12 179°; C9-N11-C12-N13 -169°; hydrogen bond N11-H···N20 1.83 Å; hydrogen bond N17-H···O7 2.28 Å | 0.049 |
| 3 | C1-O2-C3-S4 -77°; O2-C3-S4-C5 -46°; C3-C8-C9-O10 91°; C8-C9-N11-C12 174°; C9-N11-C12-N13 -170° | 0.087 |
| 4 | C1-O2-C3-S4 67°; O2-C3-S4-C5 46°; C3-C8-C9-O10 127°; C8-C9-N11-C12 -178°; C9-N11-C12-N13 -174°; hydrogen bond N11-H···N20 1.77 Å | 0.173 |

### CO[C@]1(S(C)(=O)=O)[C@@H](C(=O)Nc2nnno2)NC[C@@H]2N[C@H]21

| conformer | shape | energy above the lowest (eV) |
| --- | --- | --- |
| 1 | C1-O2-C3-S4 -70°; O2-C3-S4-C5 95°; C3-C8-C9-O10 127°; C8-C9-N11-C12 174°; C9-N11-C12-N13 -171°; hydrogen bond N11-H···O2 1.99 Å | 0.000 |
| 2 | C1-O2-C3-S4 69°; O2-C3-S4-C5 60°; C3-C8-C9-O10 117°; C8-C9-N11-C12 179°; C9-N11-C12-N13 -166°; hydrogen bond N11-H···O7 2.03 Å | 0.240 |
| 3 | C1-O2-C3-S4 175°; O2-C3-S4-C5 71°; C3-C8-C9-O10 -88°; C8-C9-N11-C12 -169°; C9-N11-C12-N13 174°; O2 on C3 equatorial; S4 on C3 axial; C9 on C8 equatorial; N20 on C19 equatorial; N20 on C21 equatorial | 0.289 |
| 4 | C1-O2-C3-S4 -147°; O2-C3-S4-C5 -33°; C3-C8-C9-O10 -80°; C8-C9-N11-C12 -176°; C9-N11-C12-N13 176°; O2 on C3 equatorial; S4 on C3 axial; C9 on C8 equatorial; N20 on C19 equatorial; N20 on C21 equatorial | 0.297 |
| 5 | C1-O2-C3-S4 -71°; O2-C3-S4-C5 83°; C3-C8-C9-O10 116°; C8-C9-N11-C12 176°; C9-N11-C12-N13 19°; hydrogen bond N11-H···O7 2.19 Å | 0.335 |

### CO[C@]1(S(C)(=O)=O)[C@H](C(N)=O)[C@]1(C)[C@H](O)Cl

| conformer | shape | energy above the lowest (eV) |
| --- | --- | --- |
| 1 | C1-O2-C3-S4 77°; O2-C3-S4-C5 71°; C3-C8-C9-N10 145°; C8-C9-N10-H24 176°; C8-C12-C14-O15 -159° | 0.000 |
| 2 | C1-O2-C3-S4 -74°; O2-C3-S4-C5 -51°; C3-C8-C9-N10 -8°; C8-C9-N10-H24 17°; C8-C12-C14-O15 -165°; hydrogen bond N10-H···O2 1.99 Å | 0.094 |
| 3 | C1-O2-C3-S4 -75°; O2-C3-S4-C5 -42°; C3-C8-C9-N10 135°; C8-C9-N10-H24 173°; C8-C12-C14-O15 -165° | 0.100 |
| 4 | C1-O2-C3-S4 68°; O2-C3-S4-C5 68°; C3-C8-C9-N10 -157°; C8-C9-N10-H24 174°; C8-C12-C14-O15 -23°; hydrogen bond O15-H···O2 1.91 Å | 0.111 |